Bonds broken and formed, calculated (gas phase, 298.15 K, bond dissociation enthalpies in kcal/mol, from a machine-learned potential, ±0.6 kcal/mol):

NC(C(=O)NC[N+](=O)[O-])C1CCC1 + N (ammonia) → NCNC(=O)C(N)C1CCC1 + O=[NH+][O-]; broken C-N in NC(C(=O)NC[N+](=O)[O-])C1CCC1 55.7, N-H in N (ammonia) 107.2; formed C-N in NCNC(=O)C(N)C1CCC1 81.7, N-H in O=[NH+][O-] 70.4; ΔH 162.9 - 152.1 = 10.8 kcal/mol

CN(C)CC(=O)Nc1cccc(S)c1 + ClCl (chlorine) → CN(CCl)CC(=O)Nc1cccc(S)c1 + Cl (hydrogen chloride); broken C-H in CN(C)CC(=O)Nc1cccc(S)c1 94.4, Cl-Cl in ClCl (chlorine) 57.8; formed C-Cl in CN(CCl)CC(=O)Nc1cccc(S)c1 81.9, H-Cl in Cl (hydrogen chloride) 103.0; ΔH 152.2 - 184.9 = -32.7 kcal/mol

Oc1ccc(C(F)(F)F)nc1 + ClCl (chlorine) → Cl (hydrogen chloride) + Oc1cnc(C(F)(F)F)c(Cl)c1; broken H-C in Oc1ccc(C(F)(F)F)nc1 114.2, Cl-Cl in ClCl (chlorine) 57.8; formed H-Cl in Cl (hydrogen chloride) 103.0, C-Cl in Oc1cnc(C(F)(F)F)c(Cl)c1 93.5; ΔH 172.0 - 196.5 = -24.5 kcal/mol